Bond strengths (computed, isolated molecules, 298.15 K, ±0.02 eV)

COC1CC(C(F)(F)F)CCC1=O

| bond | radicals formed | bond dissociation enthalpy (eV) |
| --- | --- | --- |
| C-O | C[O] + O=C1[CH]CC(C(F)(F)F)CC1 | 3.368 |
| C-O | [CH3] + [O]C1CC(C(F)(F)F)CCC1=O | 3.594 |
| C-H | CO[C]1CC(C(F)(F)F)CCC1=O + [H] | 3.602 |
| C-H | COC1CC(C(F)(F)F)C[CH]C1=O + [H] | 3.984 |
| C-H | [CH2]OC1CC(C(F)(F)F)CCC1=O + [H] | 4.204 |
| C-H | COC1CC(C(F)(F)F)[CH]CC1=O + [H] | 4.324 |
| C-C | COC1C[CH]CCC1=O + F[C](F)F | 4.360 |
| C-H | COC1C[C](C(F)(F)F)CCC1=O + [H] | 4.368 |
| C-H | COC1[CH]C(C(F)(F)F)CCC1=O + [H] | 4.384 |
| C-F | COC1CC([C](F)F)CCC1=O + [F] | 5.541 |

COC1CC(C)CCC1=O

| bond | radicals formed | bond dissociation enthalpy (eV) |
| --- | --- | --- |
| C-O | C[O] + CC1C[CH]C(=O)CC1 | 3.347 |
| C-O | [CH3] + CC1CCC(=O)C([O])C1 | 3.567 |
| C-H | CO[C]1CC(C)CCC1=O + [H] | 3.584 |
| C-C | COC1C[CH]CCC1=O + [CH3] | 3.890 |
| C-H | COC1CC(C)C[CH]C1=O + [H] | 3.979 |
| C-H | [CH2]OC1CC(C)CCC1=O + [H] | 4.240 |
| C-H | COC1C[C](C)CCC1=O + [H] | 4.240 |
| C-H | COC1CC(C)[CH]CC1=O + [H] | 4.295 |
| C-H | COC1[CH]C(C)CCC1=O + [H] | 4.344 |
| C-H | [CH2]C1CCC(=O)C(OC)C1 + [H] | 4.424 |

COC1CC(C2CC2)CCC1=O

| bond | radicals formed | bond dissociation enthalpy (eV) |
| --- | --- | --- |
| C-O | C[O] + O=C1[CH]CC(C2CC2)CC1 | 3.352 |
| C-O | [CH3] + [O]C1CC(C2CC2)CCC1=O | 3.565 |
| C-H | CO[C]1CC(C2CC2)CCC1=O + [H] | 3.589 |
| C-H | COC1CC(C2CC2)C[CH]C1=O + [H] | 3.975 |
| C-H | [CH2]OC1CC(C2CC2)CCC1=O + [H] | 4.187 |
| C-H | COC1C[C](C2CC2)CCC1=O + [H] | 4.193 |
| C-C | COC1C[CH]CCC1=O + [CH]1CC1 | 4.288 |
| C-H | COC1CC(C2CC2)[CH]CC1=O + [H] | 4.297 |
| C-H | COC1[CH]C(C2CC2)CCC1=O + [H] | 4.353 |
| C-H | COC1CC([C]2CC2)CCC1=O + [H] | 4.627 |
| C-H | COC1CC(C2[CH]C2)CCC1=O + [H] | 4.723 |